Effects of one substituent, computed (gas phase, 298.15 K, ±0.6 kcal/mol):

Condensation of the acid with methylamine with CN

| substituent | molecule | product | reaction enthalpy (kcal/mol) |
| --- | --- | --- | --- |
| 4-methylphenyl | Cc1ccc(NCC(=O)O)cc1 | CNC(=O)CNc1ccc(C)cc1 + O | -8.7 |
| trifluoromethyl | O=C(O)CNC(F)(F)F | CNC(=O)CNC(F)(F)F + O | -7.4 |
| chloro | O=C(O)CNCl | CNC(=O)CNCl + O | -8.1 |
| carbamoyl | NC(=O)NCC(=O)O | CNC(=O)CNC(N)=O + O | -8.4 |
| mercapto | O=C(O)CNS | CNC(=O)CNS + O | -6.7 |
| vinyl | C=CNCC(=O)O | C=CNCC(=O)NC + O | -7.8 |
| trifluoromethoxy | O=C(O)CNOC(F)(F)F | CNC(=O)CNOC(F)(F)F + O | -7.9 |
| dimethylphosphino | CP(C)NCC(=O)O | CNC(=O)CNP(C)C + O | -8.0 |
| ethyl | CCNCC(=O)O | CCNCC(=O)NC + O | -8.4 |
| 2-furyl | O=C(O)CNc1ccco1 | CNC(=O)CNc1ccco1 + O | -8.6 |
| cyclopropyl | O=C(O)CNC1CC1 | CNC(=O)CNC1CC1 + O | -7.3 |
| hydroxy | O=C(O)CNO | CNC(=O)CNO + O | -7.9 |
| propynyl | CC#CNCC(=O)O | CC#CNCC(=O)NC + O | -8.2 |
| trimethylsilyl | C[Si](C)(C)NCC(=O)O | CNC(=O)CN[Si](C)(C)C + O | -8.3 |
| isopropenyl | C=C(C)NCC(=O)O | C=C(C)NCC(=O)NC + O | -7.8 |
| isopropyl | CC(C)NCC(=O)O | CNC(=O)CNC(C)C + O | -8.2 |
| methylsulfonyl | CS(=O)(=O)NCC(=O)O | CNC(=O)CNS(C)(=O)=O + O | -7.8 |
| H | NCC(=O)O | CNC(=O)CN + O | -7.7 |
| 2-hydroxyethyl | O=C(O)CNCCO | CNC(=O)CNCCO + O | -7.1 |
| 4-nitrophenyl | O=C(O)CNc1ccc([N+](=O)[O-])cc1 | CNC(=O)CNc1ccc([N+](=O)[O-])cc1 + O | -7.7 |
| difluoromethyl | O=C(O)CNC(F)F | CNC(=O)CNC(F)F + O | -7.3 |
| tert-butyl | CC(C)(C)NCC(=O)O | CNC(=O)CNC(C)(C)C + O | -8.0 |
| 4-aminophenyl | Nc1ccc(NCC(=O)O)cc1 | CNC(=O)CNc1ccc(N)cc1 + O | -9.0 |
| nitro | O=C(O)CN[N+](=O)[O-] | CNC(=O)CN[N+](=O)[O-] + O | -8.0 |
| fluoromethyl | O=C(O)CNCF | CNC(=O)CNCF + O | -7.6 |
| dihydroxyboryl | O=C(O)CNB(O)O | CNC(=O)CNB(O)O + O | -7.0 |
| aminomethyl | NCNCC(=O)O | CNC(=O)CNCN + O | -7.6 |
| carboxymethyl | O=C(O)CNCC(=O)O | CNC(=O)CNCC(=O)O + O | -9.0 |
| oxiranyl | O=C(O)CNC1CO1 | CNC(=O)CNC1CO1 + O | -9.1 |
| cyclobutyl | O=C(O)CNC1CCC1 | CNC(=O)CNC1CCC1 + O | -8.5 |
| 2-thienyl | O=C(O)CNc1cccs1 | CNC(=O)CNc1cccs1 + O | -8.6 |
| 4-(trifluoromethyl)phenyl | O=C(O)CNc1ccc(C(F)(F)F)cc1 | CNC(=O)CNc1ccc(C(F)(F)F)cc1 + O | -8.1 |
| 4-chlorophenyl | O=C(O)CNc1ccc(Cl)cc1 | CNC(=O)CNc1ccc(Cl)cc1 + O | -8.4 |
| allyl | C=CCNCC(=O)O | C=CCNCC(=O)NC + O | -8.8 |
| 4-pyridyl | O=C(O)CNc1ccncc1 | CNC(=O)CNc1ccncc1 + O | -8.0 |
| fluoro | O=C(O)CNF | CNC(=O)CNF + O | -8.2 |
| 4-cyanophenyl | N#Cc1ccc(NCC(=O)O)cc1 | CNC(=O)CNc1ccc(C#N)cc1 + O | -7.8 |
| dimethylamino | CN(C)NCC(=O)O | CNC(=O)CNN(C)C + O | -7.4 |
| methoxycarbonyl | COC(=O)NCC(=O)O | CNC(=O)CNC(=O)OC + O | -8.1 |
| hydroxymethyl | O=C(O)CNCO | CNC(=O)CNCO + O | -6.2 |

Proton affinity

| substituent | molecule | product | proton affinity (kcal/mol) |
| --- | --- | --- | --- |
| trifluoromethyl | O=S(=O)(NCC(F)(F)F)c1cccc(Br)c1 | O=S(=[OH+])(NCC(F)(F)F)c1cccc(Br)c1 | 191.0 |
| bromo | O=S(=O)(NCBr)c1cccc(Br)c1 | O=S(=[OH+])(NCBr)c1cccc(Br)c1 | 189.5 |
| cyclopropyl | O=S(=O)(NCC1CC1)c1cccc(Br)c1 | O=S(=[OH+])(NCC1CC1)c1cccc(Br)c1 | 198.1 |
| ethynyl | C#CCNS(=O)(=O)c1cccc(Br)c1 | C#CCNS(=O)(=[OH+])c1cccc(Br)c1 | 193.1 |
| tert-butyl | CC(C)(C)CNS(=O)(=O)c1cccc(Br)c1 | CC(C)(C)CNS(=O)(=[OH+])c1cccc(Br)c1 | 199.0 |
| methyl | CCNS(=O)(=O)c1cccc(Br)c1 | CCNS(=O)(=[OH+])c1cccc(Br)c1 | 196.9 |
| acetyl | CC(=O)CNS(=O)(=O)c1cccc(Br)c1 | CC(=O)CNS(=O)(=[OH+])c1cccc(Br)c1 | 204.1 |
| chloro | O=S(=O)(NCCl)c1cccc(Br)c1 | O=S(=[OH+])(NCCl)c1cccc(Br)c1 | 188.5 |
| hydroxymethyl | O=S(=O)(NCCO)c1cccc(Br)c1 | O=S(=[OH+])(NCCO)c1cccc(Br)c1 | 205.4 |
| methoxy | COCNS(=O)(=O)c1cccc(Br)c1 | COCNS(=O)(=[OH+])c1cccc(Br)c1 | 199.2 |
| phenyl | O=S(=O)(NCc1ccccc1)c1cccc(Br)c1 | O=S(=[OH+])(NCc1ccccc1)c1cccc(Br)c1 | 198.5 |
| nitro | O=[N+]([O-])CNS(=O)(=O)c1cccc(Br)c1 | O=[N+]([O-])CNS(=O)(=[OH+])c1cccc(Br)c1 | 190.8 |
| fluoro | O=S(=O)(NCF)c1cccc(Br)c1 | O=S(=[OH+])(NCF)c1cccc(Br)c1 | 189.2 |
| hydroxy | O=S(=O)(NCO)c1cccc(Br)c1 | O=S(=[OH+])(NCO)c1cccc(Br)c1 | 195.6 |
| formyl | O=CCNS(=O)(=O)c1cccc(Br)c1 | O=CCNS(=O)(=[OH+])c1cccc(Br)c1 | 200.5 |
| methylsulfonyl | CS(=O)(=O)CNS(=O)(=O)c1cccc(Br)c1 | CS(=O)(=O)CNS(=O)(=[OH+])c1cccc(Br)c1 | 201.6 |
| ethyl | CCCNS(=O)(=O)c1cccc(Br)c1 | CCCNS(=O)(=[OH+])c1cccc(Br)c1 | 197.4 |
| cyano | N#CCNS(=O)(=O)c1cccc(Br)c1 | N#CCNS(=O)(=[OH+])c1cccc(Br)c1 | 188.6 |
| isopropyl | CC(C)CNS(=O)(=O)c1cccc(Br)c1 | CC(C)CNS(=O)(=[OH+])c1cccc(Br)c1 | 198.4 |
| carboxy | O=C(O)CNS(=O)(=O)c1cccc(Br)c1 | O=C(O)CNS(=O)(=[OH+])c1cccc(Br)c1 | 201.5 |
| vinyl | C=CCNS(=O)(=O)c1cccc(Br)c1 | C=CCNS(=O)(=[OH+])c1cccc(Br)c1 | 196.4 |
| methylthio | CSCNS(=O)(=O)c1cccc(Br)c1 | CSCNS(=O)(=[OH+])c1cccc(Br)c1 | 198.5 |
| mercapto | O=S(=O)(NCS)c1cccc(Br)c1 | O=S(=[OH+])(NCS)c1cccc(Br)c1 | 193.2 |
| H | CNS(=O)(=O)c1cccc(Br)c1 | CNS(=O)(=[OH+])c1cccc(Br)c1 | 195.3 |

| substituent | molecule | product | proton affinity (kcal/mol) |
| --- | --- | --- | --- |
| cyano | CC(C)c1ccc2nc(C#N)[nH]c2c1 | CC(C)c1ccc2[nH+]c(C#N)[nH]c2c1 | 217.3 |
| dimethylamino | CC(C)c1ccc2nc(N(C)C)[nH]c2c1 | CC(C)c1ccc2[nH+]c(N(C)C)[nH]c2c1 | 239.9 |
| methoxycarbonyl | COC(=O)c1nc2ccc(C(C)C)cc2[nH]1 | COC(=O)c1[nH]c2cc(C(C)C)ccc2[nH+]1 | 229.8 |
| vinyl | C=Cc1nc2ccc(C(C)C)cc2[nH]1 | C=Cc1[nH]c2cc(C(C)C)ccc2[nH+]1 | 233.2 |
| H | CC(C)c1ccc2nc[nH]c2c1 | CC(C)c1ccc2[nH+]c[nH]c2c1 | 230.4 |
| aminomethyl | CC(C)c1ccc2nc(CN)[nH]c2c1 | CC(C)c1ccc2[nH+]c(CN)[nH]c2c1 | 236.7 |
| formyl | CC(C)c1ccc2nc(C=O)[nH]c2c1 | CC(C)c1ccc2[nH+]c(C=O)[nH]c2c1 | 221.4 |
| methyl | Cc1nc2ccc(C(C)C)cc2[nH]1 | Cc1[nH]c2cc(C(C)C)ccc2[nH+]1 | 234.4 |
| acetoxy | CC(=O)Oc1nc2ccc(C(C)C)cc2[nH]1 | CC(=O)Oc1[nH]c2cc(C(C)C)ccc2[nH+]1 | 231.5 |
| amino | CC(C)c1ccc2nc(N)[nH]c2c1 | CC(C)c1ccc2[nH+]c(N)[nH]c2c1 | 234.5 |
| methylsulfonyl | CC(C)c1ccc2nc(S(C)(=O)=O)[nH]c2c1 | CC(C)c1ccc2[nH+]c(S(C)(=O)=O)[nH]c2c1 | 221.9 |
| ethyl | CCc1nc2ccc(C(C)C)cc2[nH]1 | CCc1[nH]c2cc(C(C)C)ccc2[nH+]1 | 235.9 |
| hydroxymethyl | CC(C)c1ccc2nc(CO)[nH]c2c1 | CC(C)c1ccc2[nH+]c(CO)[nH]c2c1 | 233.6 |
| mercapto | CC(C)c1ccc2nc(S)[nH]c2c1 | CC(C)c1ccc2[nH+]c(S)[nH]c2c1 | 228.6 |
| carbamoyl | CC(C)c1ccc2nc(C(N)=O)[nH]c2c1 | CC(C)c1ccc2[nH+]c(C(N)=O)[nH]c2c1 | 221.4 |
| ethynyl | C#Cc1nc2ccc(C(C)C)cc2[nH]1 | C#Cc1[nH]c2cc(C(C)C)ccc2[nH+]1 | 230.6 |
| acetyl | CC(=O)c1nc2ccc(C(C)C)cc2[nH]1 | CC(=O)c1[nH]c2cc(C(C)C)ccc2[nH+]1 | 224.6 |
| tert-butyl | CC(C)c1ccc2nc(C(C)(C)C)[nH]c2c1 | CC(C)c1ccc2[nH+]c(C(C)(C)C)[nH]c2c1 | 237.6 |
| bromo | CC(C)c1ccc2nc(Br)[nH]c2c1 | CC(C)c1ccc2[nH+]c(Br)[nH]c2c1 | 226.1 |
| cyclopropyl | CC(C)c1ccc2nc(C3CC3)[nH]c2c1 | CC(C)c1ccc2[nH+]c(C3CC3)[nH]c2c1 | 235.5 |
| methoxy | COc1nc2ccc(C(C)C)cc2[nH]1 | COc1[nH]c2cc(C(C)C)ccc2[nH+]1 | 229.4 |
| trifluoromethyl | CC(C)c1ccc2nc(C(F)(F)F)[nH]c2c1 | CC(C)c1ccc2[nH+]c(C(F)(F)F)[nH]c2c1 | 220.4 |
| methylthio | CSc1nc2ccc(C(C)C)cc2[nH]1 | CSc1[nH]c2cc(C(C)C)ccc2[nH+]1 | 231.6 |
| nitro | CC(C)c1ccc2nc([N+](=O)[O-])[nH]c2c1 | CC(C)c1ccc2[nH+]c([N+](=O)[O-])[nH]c2c1 | 215.4 |
| fluoro | CC(C)c1ccc2nc(F)[nH]c2c1 | CC(C)c1ccc2[nH+]c(F)[nH]c2c1 | 220.7 |
| chloro | CC(C)c1ccc2nc(Cl)[nH]c2c1 | CC(C)c1ccc2[nH+]c(Cl)[nH]c2c1 | 224.9 |
| phenyl | CC(C)c1ccc2nc(-c3ccccc3)[nH]c2c1 | CC(C)c1ccc2[nH+]c(-c3ccccc3)[nH]c2c1 | 236.0 |
| acetamido | CC(=O)Nc1nc2ccc(C(C)C)cc2[nH]1 | CC(=O)Nc1[nH]c2cc(C(C)C)ccc2[nH+]1 | 230.8 |
| isopropyl | CC(C)c1ccc2nc(C(C)C)[nH]c2c1 | CC(C)c1ccc2[nH+]c(C(C)C)[nH]c2c1 | 236.7 |
| hydroxy | CC(C)c1ccc2nc(O)[nH]c2c1 | CC(C)c1ccc2[nH+]c(O)[nH]c2c1 | 225.0 |
| carboxy | CC(C)c1ccc2nc(C(=O)O)[nH]c2c1 | CC(C)c1ccc2[nH+]c(C(=O)O)[nH]c2c1 | 224.0 |